## Reaction thermochemistry, computed (gas phase, 298.15 K, from a machine-learned potential, ±3 kJ/mol)

reaction: type; reaction enthalpy (kJ/mol)
- C=Cc1ccc2c(c1SC)NCCC2 + C -> C=C + CSc1c(C)ccc2c1NCCC2: exchange of groups with methane; 26.1
- C=Cc1ccc2c(c1SC)NCCC2 + Br -> CSc1c(CCBr)ccc2c1NCCC2: addition of hydrogen bromide to the C=C bond; -69.5
- CC(CC(C)(C)C)c1ccnnc1 + ClCl -> CC(CC(C)(C)C)c1cnnc(Cl)c1 + Cl: chlorination of the aromatic ring; -124.0
- CC(CC(C)(C)C)c1ccnnc1 + ClCl -> CC(c1ccnnc1)C(Cl)C(C)(C)C + Cl: chlorination of a saturated carbon; -117.4
- CC(=O)OCOC(=O)CC#N + ClCl -> CC(=O)OC(Cl)OC(=O)CC#N + Cl: chlorination of a saturated carbon; -114.0
- CC(=O)OCOC(=O)CC#N + C -> CC + N#CCC(=O)OCOC=O: exchange of groups with methane; 45.0
- CC(=O)OCCC(CC=O)C(F)(F)F + [H][H] -> CC(=O)OCCC(CCO)C(F)(F)F: hydrogenation of the C=O bond; -72.7
- CC(=O)OCCC(CC=O)C(F)(F)F + OO -> CC(=O)OCCC(CC(=O)O)C(F)(F)F + O: oxidation of the C(=O)-H group with hydrogen peroxide; -370.7
- CC(CCF)C(N)=O + ClCl -> CC(Cl)(CCF)C(N)=O + Cl: chlorination of a saturated carbon; -124.6
- CC(CCF)C(N)=O + C -> CCC(N)=O + CCCF: exchange of groups with methane; 20.3
- SN1CCCCC1 + ClCl -> SN1CCCCC1Cl + Cl: chlorination of a saturated carbon; -124.3
- SN1CCCCC1 + ClCl -> SN1CCC(Cl)CC1 + Cl: chlorination of a saturated carbon; -131.9